Computed reaction thermochemistry (gas phase, 298.15 K, ±3 kJ/mol):

| reaction | heat of reaction (kJ/mol) |
| --- | --- |
| CC(C)(C)c1cccc(C(=O)NCS)c1 + ClCl (chlorine) = CC(C)(CCl)c1cccc(C(=O)NCS)c1 + Cl (hydrogen chloride) | -119 |
| CC(C)(C)c1cccc(C(=O)NCS)c1 + ClCl (chlorine) = CC(C)(C)c1cccc(C(=O)NCS)c1Cl + Cl (hydrogen chloride) | -89 |
| CC(C)(C)c1cccc(C(=O)NCS)c1 + O[N+](=O)[O-] (nitric acid) = CC(C)(C)c1ccc([N+](=O)[O-])c(C(=O)NCS)c1 + O (water) | -105 |
| CC(C)(C)c1cccc(C(=O)NCS)c1 + O (water) = CC(C)(C)c1cccc(C(=O)O)c1 + NCS | 19 |
| CC(=O)C1CCN(F)C1 + C (methane) = CC (ethane) + O=CC1CCN(F)C1 | 43 |
| CC(=O)C1CCN(F)C1 + NO (hydroxylamine) = CC(=NO)C1CCN(F)C1 + O (water) | -44 |
| CC(=O)C1CCN(F)C1 + [H][H] (hydrogen) = CC(O)C1CCN(F)C1 | -59 |
| CC(=O)C1CCN(F)C1 + ClCl (chlorine) = CC(=O)C1CCN(F)C1Cl + Cl (hydrogen chloride) | -119 |
| O=[N+]([O-])c1cnc(C(F)(F)F)nc1 + ClCl (chlorine) = O=[N+]([O-])c1cnc(C(F)(F)F)nc1Cl + Cl (hydrogen chloride) | -100 |
| O=[N+]([O-])c1cnc(C(F)(F)F)nc1 + O[N+](=O)[O-] (nitric acid) = O=[N+]([O-])c1cnc(C(F)(F)F)nc1[N+](=O)[O-] + O (water) | -67 |
| O=[N+]([O-])c1cnc(C(F)(F)F)nc1 + 3 [H][H] (hydrogen) = Nc1cnc(C(F)(F)F)nc1 + 2 O (water) | -487 |
| O=[N+]([O-])c1cnc(C(F)(F)F)nc1 + C (methane) = Cc1ncc([N+](=O)[O-])cn1 + FC(F)F (fluoroform) | -17 |
| COCC(O)CF = COC=CCF + O (water) | 32 |
| COCC(O)CF + C (methane) = CCOC + OCCF | 26 |
| COCC(O)CF = COCC=CF + O (water) | 52 |
| COCC(O)CF + ClCl (chlorine) = COC(Cl)C(O)CF + Cl (hydrogen chloride) | -139 |
| NC(=O)N1CCC(C(F)(F)F)C1 + ClCl (chlorine) = NC(=O)N1CCC(C(F)(F)F)C1Cl + Cl (hydrogen chloride) | -133 |
| NC(=O)N1CCC(C(F)(F)F)C1 + C (methane) = CC1CCN(C(N)=O)C1 + FC(F)F (fluoroform) | 33 |
| NC(=O)N1CCC(C(F)(F)F)C1 + O (water) = N (ammonia) + O=C(O)N1CCC(C(F)(F)F)C1 | -4 |
| NC(=O)N1CCC(C(F)(F)F)C1 + ClCl (chlorine) = NC(=O)N1CC(C(F)(F)F)CC1Cl + Cl (hydrogen chloride) | -144 |
| N#CCOC(=O)C(O)Br + O (water) = N#CCO + O=C(O)C(O)Br | 7 |
| N#CCOC(=O)C(O)Br = N#CCOC(=O)C(=O)Br + [H][H] (hydrogen) | 91 |
| N#CCOC(=O)C(O)Br + ClCl (chlorine) = N#CC(Cl)OC(=O)C(O)Br + Cl (hydrogen chloride) | -97 |
| N#CCOC(=O)C(O)Br + ClCl (chlorine) = N#CCOC(=O)C(O)(Cl)Br + Cl (hydrogen chloride) | -97 |
| CSC1COC(C(N)=O)C1 + ClCl (chlorine) = CSC1COC(C(N)=O)C1Cl + Cl (hydrogen chloride) | -118 |
| CSC1COC(C(N)=O)C1 + C (methane) = CSC1COC(C)C1 + NC=O (formamide) | 39 |
| CSC1COC(C(N)=O)C1 + OO (hydrogen peroxide) = CS(=O)C1COC(C(N)=O)C1 + O (water) | -215 |
| CSC1COC(C(N)=O)C1 + O (water) = CSC1COC(C(=O)O)C1 + N (ammonia) | 20 |
| CN(C)c1cnccn1 + ClCl (chlorine) = CN(C)c1cncc(Cl)n1 + Cl (hydrogen chloride) | -129 |
| CN(C)c1cnccn1 + ClCl (chlorine) = CN(C)c1nccnc1Cl + Cl (hydrogen chloride) | -114 |
| CN(C)c1cnccn1 + O[N+](=O)[O-] (nitric acid) = CN(C)c1cnc([N+](=O)[O-])cn1 + O (water) | -122 |
| CN(C)c1cnccn1 + O[N+](=O)[O-] (nitric acid) = CN(C)c1cncc([N+](=O)[O-])n1 + O (water) | -119 |